Conformers, computed (gas phase, atoms numbered as in the SMILES, hydrogens last, machine-learned potential, ±0.4 kJ/mol):

c1nncc2c1CCSC2:

| conformer | shape | relative energy (kJ/mol) |
| --- | --- | --- |
| 1 | differs in other angles | 0.00 |
| 2 | differs in other angles | 6.02 |

c1nncn1CCC1CCCCCCC1:

| conformer | shape | relative energy (kJ/mol) |
| --- | --- | --- |
| 1 | C4-N5-C6-C7 102°; N5-C6-C7-C8 -55°; C6-C7-C8-C9 -65° | 0.00 |
| 2 | C4-N5-C6-C7 102°; N5-C6-C7-C8 -58°; C6-C7-C8-C9 170° | 7.15 |
| 3 | C4-N5-C6-C7 87°; N5-C6-C7-C8 180°; C6-C7-C8-C9 64° | 7.88 |
| 4 | C4-N5-C6-C7 -62°; N5-C6-C7-C8 -63°; C6-C7-C8-C9 79° | 7.91 |